**Electron affinities of radicals, calculated (isolated molecules, 298.15 K, ±2 kJ/mol)**

radical: anion; electron affinity (kJ/mol)
COC(=O)[CH]P(C)C1CCCCCC1: COC(=O)[CH-]P(C)C1CCCCCC1; 188.8
CC(C)[CH]S(N)(=O)=O: CC(C)[CH-]S(N)(=O)=O; 188.1
CC(C)CS([NH])(=O)=O: CC(C)CS([NH-])(=O)=O; 311.1
CC1C[N]c2ocnc21: CC1C[N-]c2ocnc21; 128.6